Calculated positions (Å), displacements from the relaxed shape (Å), forces (eV/Å, ±0.009) and work on the way back, half of force times distance (eV), distorted molecules. Atoms in the order of the SMILES, hydrogens last

CO[SiH2]Br

{"atoms": ["C", "O", "Si", "Br", "H", "H", "H", "H", "H"],
 "positions": [[0.005, -1.419, 0.162], [-0.807, -0.174, -0.046], [-0.123, 1.241, -0.369], [0.987, 1.923, 1.435], [0.755, -1.383, -0.577], [-0.595, -2.299, 0.17], [0.57, -1.304, 1.154], [-1.361, 2.224, -0.493], [0.716, 1.311, -1.467]],
 "displacements": [[-0.007, -0.051, -0.01], [0.001, 0.053, 0.0], [0.084, -0.011, -0.061], [-0.005, -0.003, 0.008], [-0.006, 0.084, 0.038], [0.035, -0.056, 0.007], [0.057, -0.007, 0.018], [-0.019, 0.065, -0.022], [0.004, 0.047, -0.011]],
 "forces": [[0.447, 2.915, 2.139], [0.519, -2.337, 0.188], [-2.919, 1.743, 1.892], [0.138, -0.054, -0.213], [0.745, -0.61, -1.097], [-0.583, -0.245, -0.226], [-1.052, -0.269, -1.211], [1.44, -1.02, -0.016], [1.268, -0.121, -1.459]],
 "work": [[0.087], [0.062], [0.19], [0.001], [0.049], [0.004], [0.04], [0.047], [-0.008]]}

Sum of the work: 0.471 eV. Energy above the relaxed shape: 0.491 eV

N=C(CC(=O)O)C(=O)O

{"atoms": ["N", "C", "C", "C", "O", "O", "C", "O", "O", "H", "H", "H", "H", "H"],
 "positions": [[1.126, 1.097, -0.724], [0.767, 0.014, -0.167], [-0.591, -0.419, 0.302], [-1.71, 0.563, 0.102], [-1.635, 1.653, -0.407], [-2.793, 0.0, 0.595], [1.864, -1.007, 0.066], [1.653, -2.07, 0.585], [3.061, -0.611, -0.354], [0.338, 1.731, -0.848], [-0.541, -0.681, 1.36], [-0.86, -1.356, -0.189], [-3.539, 0.737, 0.421], [2.926, 0.281, -0.726]],
 "displacements": [[0.0, 0.0, 0.0], [0.0, 0.0, 0.0], [0.0, 0.0, 0.0], [0.0, 0.0, 0.0], [0.0, 0.0, 0.0], [0.068, -0.068, 0.016], [0.0, 0.0, 0.0], [0.0, 0.0, 0.0], [0.0, 0.0, 0.0], [0.0, 0.0, 0.0], [0.0, 0.0, 0.0], [0.0, 0.0, 0.0], [0.0, 0.0, 0.0], [0.0, 0.0, 0.0]],
 "forces": [[0.0, -0.019, 0.006], [0.052, -0.077, 0.025], [0.461, 0.086, -0.164], [1.44, -0.555, -0.044], [-0.458, 0.047, 0.071], [-3.598, 2.883, -0.539], [0.02, 0.078, -0.036], [0.005, -0.041, 0.016], [-0.006, -0.023, 0.008], [0.001, 0.008, -0.003], [0.016, 0.014, -0.002], [0.019, 0.028, -0.003], [2.05, -2.436, 0.668], [-0.002, 0.007, 0.0]],
 "work": [[0.0], [0.0], [0.0], [0.0], [0.0], [0.225], [0.0], [0.0], [0.0], [0.0], [0.0], [0.0], [0.0], [0.0]]}

Sum of the work: 0.225 eV. Energy above the relaxed shape: 0.244 eV

O=[N+]([O-])CO/C=C/[SiH3]

{"atoms": ["O", "N", "O", "C", "O", "C", "C", "Si", "H", "H", "H", "H", "H", "H", "H"],
 "positions": [[-1.904, -1.605, 0.772], [-1.165, -1.226, 1.655], [-1.494, -0.763, 2.736], [0.337, -1.353, 1.454], [0.669, -1.598, 0.146], [0.591, -0.537, -0.719], [0.165, 0.702, -0.462], [0.166, 1.974, -1.804], [0.629, -2.211, 2.049], [0.755, -0.432, 1.853], [0.938, -0.853, -1.692], [-0.202, 0.962, 0.525], [-1.031, 2.431, -2.007], [1.038, 3.111, -1.445], [0.672, 1.336, -3.035]],
 "displacements": [[0.0, 0.0, 0.0], [0.0, 0.0, 0.0], [0.0, 0.0, 0.0], [0.0, 0.0, 0.0], [0.0, 0.0, 0.0], [0.0, 0.0, 0.0], [0.0, 0.0, 0.0], [0.0, 0.0, 0.0], [0.0, 0.0, 0.0], [0.0, 0.0, 0.0], [0.0, 0.0, 0.0], [0.0, 0.0, 0.0], [0.163, -0.062, 0.027], [0.0, 0.0, 0.0], [0.0, 0.0, 0.0]],
 "forces": [[0.003, 0.009, 0.024], [0.007, -0.001, -0.014], [-0.006, -0.003, -0.011], [-0.006, -0.019, 0.0], [-0.005, -0.003, -0.003], [0.002, 0.019, 0.011], [0.044, -0.066, 0.002], [4.394, -1.639, 0.737], [-0.003, -0.001, 0.0], [0.004, 0.014, 0.004], [0.002, -0.001, 0.008], [-0.004, -0.002, 0.013], [-4.535, 1.724, -0.769], [0.053, -0.008, 0.006], [0.05, -0.022, -0.008]],
 "work": [[0.0], [0.0], [0.0], [0.0], [0.0], [0.0], [0.0], [0.0], [0.0], [0.0], [0.0], [0.0], [0.433], [0.0], [0.0]]}

Sum of the work: 0.433 eV. Energy above the relaxed shape: 0.380 eV